**Conformers, computed (gas phase, atoms numbered as in the SMILES, hydrogens last, from a machine-learned potential, ±0.4 kJ/mol)**

CC[C@@H](O)/C=C\C(C)C:

conformer,shape,relative energy (kJ/mol)
1,C1-C2-C3-O4 172°; C2-C3-O4-H16 172°; C2-C3-C5-C6 116°; C5-C6-C7-C8 123°,0.00
2,C1-C2-C3-O4 60°; C2-C3-O4-H16 172°; C2-C3-C5-C6 119°; C5-C6-C7-C8 121°,1.52
3,C1-C2-C3-O4 -65°; C2-C3-O4-H16 173°; C2-C3-C5-C6 111°; C5-C6-C7-C8 120°,4.69
4,C1-C2-C3-O4 175°; C2-C3-O4-H16 -51°; C2-C3-C5-C6 106°; C5-C6-C7-C8 114°,4.92
5,C1-C2-C3-O4 60°; C2-C3-O4-H16 173°; C2-C3-C5-C6 -81°; C5-C6-C7-C8 -112°,7.60

CC[C@@H](O)/C=C/F:

conformer,shape,relative energy (kJ/mol)
1,C1-C2-C3-O4 173°; C2-C3-O4-H14 173°; C2-C3-C5-C6 124°,0.00
2,C1-C2-C3-O4 60°; C2-C3-O4-H14 175°; C2-C3-C5-C6 124°,0.08
3,C1-C2-C3-O4 -63°; C2-C3-O4-H14 175°; C2-C3-C5-C6 122°,2.85
4,C1-C2-C3-O4 63°; C2-C3-O4-H14 -63°; C2-C3-C5-C6 -122°,4.39
5,C1-C2-C3-O4 -60°; C2-C3-O4-H14 -170°; C2-C3-C5-C6 -111°,5.08

CC[C@@H](O)/C=C\F:

conformer,shape,relative energy (kJ/mol)
1,C1-C2-C3-O4 175°; C2-C3-O4-H14 178°; C2-C3-C5-C6 119°,0.00
2,C1-C2-C3-O4 62°; C2-C3-O4-H14 -180°; C2-C3-C5-C6 120°,0.12
3,C1-C2-C3-O4 -62°; C2-C3-O4-H14 -179°; C2-C3-C5-C6 115°,2.94
4,C1-C2-C3-O4 175°; C2-C3-O4-H14 -56°; C2-C3-C5-C6 103°,3.87
5,C1-C2-C3-O4 61°; C2-C3-O4-H14 -63°; C2-C3-C5-C6 98°,4.59

CC[C@@H](O)/C=C/S:

conformer,shape,relative energy (kJ/mol)
1,C1-C2-C3-O4 173°; C2-C3-O4-H14 174°; C2-C3-C5-C6 122°; C5-C6-S7-H17 0°,0.00
2,C1-C2-C3-O4 60°; C2-C3-O4-H14 173°; C2-C3-C5-C6 122°; C5-C6-S7-H17 0°,0.40
3,C1-C2-C3-O4 173°; C2-C3-O4-H14 174°; C2-C3-C5-C6 121°; C5-C6-S7-H17 177°,1.53
4,C1-C2-C3-O4 59°; C2-C3-O4-H14 174°; C2-C3-C5-C6 120°; C5-C6-S7-H17 177°,1.98
5,C1-C2-C3-O4 -60°; C2-C3-O4-H14 -172°; C2-C3-C5-C6 -110°; C5-C6-S7-H17 -177°,5.05

CC[C@@H](O)/C=C\S:

conformer,shape,relative energy (kJ/mol)
1,C1-C2-C3-O4 62°; C2-C3-O4-H14 179°; C2-C3-C5-C6 112°; C5-C6-S7-H17 163°,0.00
2,C1-C2-C3-O4 60°; C2-C3-O4-H14 176°; C2-C3-C5-C6 -80°; C5-C6-S7-H17 -6°,2.46
3,C1-C2-C3-O4 -63°; C2-C3-O4-H14 -180°; C2-C3-C5-C6 105°; C5-C6-S7-H17 161°,2.55
4,C1-C2-C3-O4 172°; C2-C3-O4-H14 175°; C2-C3-C5-C6 108°; C5-C6-S7-H17 -8°,2.61
5,C1-C2-C3-O4 174°; C2-C3-O4-H14 175°; C2-C3-C5-C6 -78°; C5-C6-S7-H17 -8°,2.85

CC[C@@H](O)/C=C\S(C)(=O)=O:

conformer,shape,relative energy (kJ/mol)
1,C1-C2-C3-O4 60°; C2-C3-O4-H17 57°; C2-C3-C5-C6 -102°; C5-C6-S7-C8 -84°; hydrogen bond O4-H···O9 1.87 Å,0.00
2,C1-C2-C3-O4 61°; C2-C3-O4-H17 -172°; C2-C3-C5-C6 -140°; C5-C6-S7-C8 83°; hydrogen bond O4-H···O9 1.85 Å,1.49
3,C1-C2-C3-O4 -65°; C2-C3-O4-H17 67°; C2-C3-C5-C6 -114°; C5-C6-S7-C8 -79°; hydrogen bond O4-H···O9 1.87 Å,1.83
4,C1-C2-C3-O4 166°; C2-C3-O4-H17 -175°; C2-C3-C5-C6 -137°; C5-C6-S7-C8 82°; hydrogen bond O4-H···O10 1.85 Å,5.11
5,C1-C2-C3-O4 65°; C2-C3-O4-H17 -166°; C2-C3-C5-C6 154°; C5-C6-S7-C8 159°; hydrogen bond O4-H···O9 2.09 Å,7.15